A distorted molecule: calculated positions (Å) and forces (eV/Å, ±0.009); atoms in the order of the SMILES, hydrogens last

C=C(C)C(=N)CCCl

Energy above the relaxed shape: 0.199 eV

atom  x (Å)   y (Å)   z (Å)   Fx (eV/Å)  Fy (eV/Å)  Fz (eV/Å)
C1    -1.235  0.776   -1.506  1.374      -1.273     2.084
C2    -0.135  -0.007  -1.218  -1.635     1.777      -0.615
C3    0.683   -0.589  -2.335  0.955      0.890      0.775
C4    0.313   -0.178  0.179   1.036      -1.292     -0.374
N5    1.349   -0.890  0.484   0.115      0.103      -0.842
C6    -0.463  0.408   1.300   -0.880     -0.134     0.024
C7    0.132   0.077   2.650   -1.236     0.065      -0.259
Cl8   -0.873  0.788   3.947   -0.007     0.099      0.028
H9    -1.859  1.203   -0.708  0.423      -0.170     -0.519
H10   -1.538  0.913   -2.500  -0.375     0.221      -1.167
H11   0.318   -0.302  -3.293  -0.544     0.227      -0.651
H12   1.725   -0.206  -2.294  -0.479     -0.328     0.097
H13   0.707   -1.651  -2.285  0.117      -0.920     0.038
H14   1.813   -1.253  -0.377  -0.485     0.313      0.806
H15   -0.531  1.476   1.137   -0.060     0.362      0.182
H16   -1.501  0.015   1.240   0.540      0.278      0.155
H17   1.116   0.430   2.773   1.038      0.451      0.085
H18   0.111   -0.977  2.802   0.104      -0.671     0.153